**Calculated conformers (isolated molecules, atoms numbered as in the SMILES, hydrogens last, machine-learned potential, ±0.4 kJ/mol)**

O=C(CS)OCC1CCC1:

conformer: shape, ΔE (kJ/mol)
- 1: O1-C2-C3-S4 -108°; C2-C3-S4-H13 -67°; O1-C2-O5-C6 3°; C2-O5-C6-C7 97°; O5-C6-C7-C8 52°, 0.0
- 2: O1-C2-C3-S4 -39°; C2-C3-S4-H13 43°; O1-C2-O5-C6 -1°; C2-O5-C6-C7 178°; O5-C6-C7-C8 174°, 1.2
- 3: O1-C2-C3-S4 32°; C2-C3-S4-H13 -38°; O1-C2-O5-C6 3°; C2-O5-C6-C7 82°; O5-C6-C7-C8 171°, 1.3
- 4: O1-C2-C3-S4 28°; C2-C3-S4-H13 -37°; O1-C2-O5-C6 1°; C2-O5-C6-C7 176°; O5-C6-C7-C8 53°, 1.4
- 5: O1-C2-C3-S4 115°; C2-C3-S4-H13 67°; O1-C2-O5-C6 -1°; C2-O5-C6-C7 -174°; O5-C6-C7-C8 55°, 1.4

C#C[C@@H]1CC[C@@H](c2ccc(N)cc2)C1:

- 1: C5-C6-C7-C8 -128°; C9-C10-N11-H24 27°, 0.0
- 2: C5-C6-C7-C8 -121°; C9-C10-N11-H24 27°, 0.5
- 3: C5-C6-C7-C8 55°; C9-C10-N11-H24 -157°, 0.7
- 4: C5-C6-C7-C8 56°; C9-C10-N11-H24 -28°, 0.8
- 5: C5-C6-C7-C8 13°; C9-C10-N11-H24 -27°, 3.0

C=CC(O)(O)Cc1ccc(C#N)cc1:

- 1: C1-C2-C3-O4 -140°; C2-C3-O4-H18 -176°; C2-C3-O5-H19 -60°; C2-C3-C6-C7 171°; C3-C6-C7-C8 82°, 0.0
- 2: C1-C2-C3-O4 22°; C2-C3-O4-H18 52°; C2-C3-O5-H19 -177°; C2-C3-C6-C7 60°; C3-C6-C7-C8 78°, 3.2
- 3: C1-C2-C3-O4 -123°; C2-C3-O4-H18 51°; C2-C3-O5-H19 -176°; C2-C3-C6-C7 53°; C3-C6-C7-C8 -102°, 3.4
- 4: C1-C2-C3-O4 21°; C2-C3-O4-H18 54°; C2-C3-O5-H19 -174°; C2-C3-C6-C7 -52°; C3-C6-C7-C8 98°, 6.1
- 5: C1-C2-C3-O4 2°; C2-C3-O4-H18 170°; C2-C3-O5-H19 -53°; C2-C3-C6-C7 59°; C3-C6-C7-C8 82°, 6.3

C[Si](C)(C)COC(=O)Oc1nc(F)ns1:

- 1: C1-Si2-C5-O6 59°; Si2-C5-O6-C7 -180°; C5-O6-C7-O8 -1°; O6-C7-O9-C10 -179°; C7-O9-C10-N11 180°, 0.0
- 2: C1-Si2-C5-O6 -65°; Si2-C5-O6-C7 -95°; C5-O6-C7-O8 -2°; O6-C7-O9-C10 180°; C7-O9-C10-N11 -180°, 0.5
- 3: C1-Si2-C5-O6 62°; Si2-C5-O6-C7 -180°; C5-O6-C7-O8 -180°; O6-C7-O9-C10 180°; C7-O9-C10-N11 -180°, 12.5
- 4: C1-Si2-C5-O6 64°; Si2-C5-O6-C7 92°; C5-O6-C7-O8 2°; O6-C7-O9-C10 168°; C7-O9-C10-N11 -67°, 19.6

CC(=O)N[C@@H](N)COc1ccccc1:

- 1: C1-C2-N4-C5 172°; C2-N4-C5-N6 66°; N4-C5-N6-H20 -65°; N4-C5-C7-O8 51°; C5-C7-O8-C9 180°, 0.0
- 2: C1-C2-N4-C5 -180°; C2-N4-C5-N6 158°; N4-C5-N6-H20 164°; N4-C5-C7-O8 178°; C5-C7-O8-C9 -180°, 3.9
- 3: C1-C2-N4-C5 179°; C2-N4-C5-N6 159°; N4-C5-N6-H20 164°; N4-C5-C7-O8 179°; C5-C7-O8-C9 -179°, 4.2
- 4: C1-C2-N4-C5 172°; C2-N4-C5-N6 158°; N4-C5-N6-H20 68°; N4-C5-C7-O8 -64°; C5-C7-O8-C9 179°, 4.2
- 5: C1-C2-N4-C5 -173°; C2-N4-C5-N6 -58°; N4-C5-N6-H20 52°; N4-C5-C7-O8 58°; C5-C7-O8-C9 -91°; hydrogen bond N6-H···O3 2.22 Å, 5.3

COc1ncccc1[C@@H](O)[C@H](C)c1ccc2csc(P(C)C)c2c1:

- 1: C1-O2-C3-N4 4°; C7-C8-C9-O10 125°; C8-C9-O10-H32 56°; C8-C9-C11-C12 168°; C9-C11-C13-C14 74°, 0.0
- 2: C1-O2-C3-N4 -1°; C7-C8-C9-O10 129°; C8-C9-O10-H32 53°; C8-C9-C11-C12 175°; C9-C11-C13-C14 -100°, 5.3
- 3: C1-O2-C3-N4 7°; C7-C8-C9-O10 140°; C8-C9-O10-H32 48°; C8-C9-C11-C12 69°; C9-C11-C13-C14 89°, 5.7
- 4: C1-O2-C3-N4 2°; C7-C8-C9-O10 -16°; C8-C9-O10-H32 -175°; C8-C9-C11-C12 -59°; C9-C11-C13-C14 88°, 8.7